**Computed bonds broken and formed (isolated molecules, 298.15 K, bond dissociation enthalpies in kcal/mol, ±0.5 kcal/mol)**

C=CC(CC)OC(=O)CSC + S → C=CC(S)CC + CSCC(=O)O; broken C-O in C=CC(CC)OC(=O)CSC 74.1, S-H in S 90.9; formed C-S in C=CC(S)CC 60.7, O-H in CSCC(=O)O 106.5; ΔH 165.0 - 167.2 = -2.2 kcal/mol